Electron affinities of radicals (calculated, gas phase, 298.15 K, from a machine-learned potential, ±0.5 kcal/mol)

radical: anion; electron affinity (kcal/mol)
[NH]N1CCC(C=O)CC1=O: [NH-]N1CCC(C=O)CC1=O; 25.6
NN1CC[C](C=O)CC1=O: NN1CC[C-](C=O)CC1=O; 47.3
NN1CCC(C=O)[CH]C1=O: NN1CCC(C=O)[CH-]C1=O; 45.8
[NH]N1CCC(F)CC1=O: [NH-]N1CCC(F)CC1=O; 24.8
NN1CCC(F)[CH]C1=O: NN1CCC(F)[CH-]C1=O; 50.2
[NH]N1CCC(S)CC1=O: [NH-]N1CCC(S)CC1=O; 24.6
NN1CCC([S])CC1=O: NN1CCC([S-])CC1=O; 58.9
NN1CCC(S)[CH]C1=O: NN1CCC(S)[CH-]C1=O; 43.7
[NH]N1CCC([N+](=O)[O-])CC1=O: [NH-]N1CCC([N+](=O)[O-])CC1=O; 30.6
NN1CCC([N+](=O)[O-])[CH]C1=O: NN1CCC([N+](=O)[O-])[CH-]C1=O; 56.5
[NH]N1CCC(c2ccccc2)CC1=O: [NH-]N1CCC(c2ccccc2)CC1=O; 22.6
NN1CCC(c2ccccc2)[CH]C1=O: NN1CCC(c2ccccc2)[CH-]C1=O; 40.5
[O]C(=O)C1CCN(Br)C(=O)C1: O=C([O-])C1CCN(Br)C(=O)C1; 91.4
O=C(O)[C]1CCN(Br)C(=O)C1: O=C(O)[C-]1CCN(Br)C(=O)C1; 50.5
O=C(O)C1[CH]C(=O)N(Br)CC1: O=C(O)C1[CH-]C(=O)N(Br)CC1; 50.2
[O]C(=O)C1CCN(C(F)(F)F)C(=O)C1: O=C([O-])C1CCN(C(F)(F)F)C(=O)C1; 93.5
O=C(O)[C]1CCN(C(F)(F)F)C(=O)C1: O=C(O)[C-]1CCN(C(F)(F)F)C(=O)C1; 52.1
O=C(O)C1[CH]C(=O)N(C(F)(F)F)CC1: O=C(O)C1[CH-]C(=O)N(C(F)(F)F)CC1; 62.7
[O]C(=O)C1CCN(Cc2ccccc2)C(=O)C1: O=C([O-])C1CCN(Cc2ccccc2)C(=O)C1; 90.6
O=C(O)[C]1CCN(Cc2ccccc2)C(=O)C1: O=C(O)[C-]1CCN(Cc2ccccc2)C(=O)C1; 45.4
O=C(O)C1[CH]C(=O)N(Cc2ccccc2)CC1: O=C(O)C1[CH-]C(=O)N(Cc2ccccc2)CC1; 43.9
[O]C(=O)C1CCN(F)C(=O)C1: O=C([O-])C1CCN(F)C(=O)C1; 92.4
O=C(O)[C]1CCN(F)C(=O)C1: O=C(O)[C-]1CCN(F)C(=O)C1; 52.0
O=C(O)C1[CH]C(=O)N(F)CC1: O=C(O)C1[CH-]C(=O)N(F)CC1; 51.5
[O]C(=O)C1CCN(O)C(=O)C1: O=C([O-])C1CCN(O)C(=O)C1; 90.6
O=C(O)[C]1CCN(O)C(=O)C1: O=C(O)[C-]1CCN(O)C(=O)C1; 49.8
[O]N1CCC(C(=O)O)CC1=O: O=C(O)C1CCN([O-])C(=O)C1; 40.2
O=C(O)C1[CH]C(=O)N(O)CC1: O=C(O)C1[CH-]C(=O)N(O)CC1; 49.8
[O]C(=O)C1CCN(S)C(=O)C1: O=C([O-])C1CCN(S)C(=O)C1; 90.1
O=C(O)[C]1CCN(S)C(=O)C1: O=C(O)[C-]1CCN(S)C(=O)C1; 49.1
O=C(O)C1CCN([S])C(=O)C1: O=C(O)C1CCN([S-])C(=O)C1; 53.3
O=C(O)C1[CH]C(=O)N(S)CC1: O=C(O)C1[CH-]C(=O)N(S)CC1; 56.2
[O]C(=O)C1CCN([N+](=O)[O-])C(=O)C1: O=C([O-])C1CCN([N+](=O)[O-])C(=O)C1; 96.8
O=C(O)[C]1CCN([N+](=O)[O-])C(=O)C1: O=C(O)[C-]1CCN([N+](=O)[O-])C(=O)C1; 55.9
O=C(O)C1[CH]C(=O)N([N+](=O)[O-])CC1: O=C(O)C1[CH-]C(=O)N([N+](=O)[O-])CC1; 60.7